Deprotonation enthalpies (calculated, isolated molecules, 298.15 K, ±0.02 eV)

NC(=O)CC=NCC1CC1:

| ion formed | atom | deprotonation enthalpy (eV) |
| --- | --- | --- |
| NC(=O)[CH-]C=NCC1CC1 | C | 15.099 |
| [NH-]C(=O)CC=NCC1CC1 | N | 15.486 |

CC(CCl)C(N)=O:

| ion formed | atom | deprotonation enthalpy (eV) |
| --- | --- | --- |
| CC(CCl)C([NH-])=O | N | 15.311 |

CC(=O)C1NCCC1N:

| ion formed | atom | deprotonation enthalpy (eV) |
| --- | --- | --- |
| [CH2-]C(=O)C1NCCC1N | C | 15.581 |
| CC(=O)[C-]1NCCC1N | C | 15.803 |
| CC(=O)C1[N-]CCC1N | N | 16.379 |
| CC(=O)C1NCCC1[NH-] | N | 16.465 |

COC(=O)C1C=C(N(C)C)C1:

| ion formed | atom | deprotonation enthalpy (eV) |
| --- | --- | --- |
| COC(=O)[C-]1C=C(N(C)C)C1 | C | 16.204 |